# Bond dissociation enthalpies of O=C(O)COC(=O)C=Cc1ccc(F)cc1 (computed, gas phase, 298.15 K, ±3 kJ/mol)

{"bond": "C-F", "radicals_formed": "O=C(O)COC(=O)C=Cc1cc[c]cc1 + fluorine atom, [F]", "bond_dissociation_enthalpy_kj_per_mol": 530}
{"bond": "C-C", "radicals_formed": "[CH]=CC(=O)OCC(=O)O + Fc1cc[c]cc1", "bond_dissociation_enthalpy_kj_per_mol": 502}
{"bond": "C-H", "radicals_formed": "O=C(O)COC(=O)C=Cc1c[c]c(F)cc1 + hydrogen atom, [H]", "bond_dissociation_enthalpy_kj_per_mol": 482}
{"bond": "C-H", "radicals_formed": "O=C(O)COC(=O)[C]=Cc1ccc(F)cc1 + hydrogen atom, [H]", "bond_dissociation_enthalpy_kj_per_mol": 472}
{"bond": "C-H", "radicals_formed": "O=C(O)COC(=O)C=Cc1[c]cc(F)cc1 + hydrogen atom, [H]", "bond_dissociation_enthalpy_kj_per_mol": 472}
{"bond": "O-H", "radicals_formed": "[O]C(=O)COC(=O)C=Cc1ccc(F)cc1 + hydrogen atom, [H]", "bond_dissociation_enthalpy_kj_per_mol": 465}
{"bond": "C-O", "radicals_formed": "O=[C]COC(=O)C=Cc1ccc(F)cc1 + hydroxyl radical, [OH]", "bond_dissociation_enthalpy_kj_per_mol": 456}
{"bond": "C-C", "radicals_formed": "O=[C]OCC(=O)O + [CH]=Cc1ccc(F)cc1", "bond_dissociation_enthalpy_kj_per_mol": 453}
{"bond": "C-H", "radicals_formed": "O=C(O)COC(=O)C=[C]c1ccc(F)cc1 + hydrogen atom, [H]", "bond_dissociation_enthalpy_kj_per_mol": 443}
{"bond": "C-O", "radicals_formed": "[O]CC(=O)O + O=[C]C=Cc1ccc(F)cc1", "bond_dissociation_enthalpy_kj_per_mol": 420}
{"bond": "C-H", "radicals_formed": "O=C(O)[CH]OC(=O)C=Cc1ccc(F)cc1 + hydrogen atom, [H]", "bond_dissociation_enthalpy_kj_per_mol": 386}
{"bond": "C-C", "radicals_formed": "O=[C]O + [CH2]OC(=O)C=Cc1ccc(F)cc1", "bond_dissociation_enthalpy_kj_per_mol": 373}
{"bond": "C-O", "radicals_formed": "[CH2]C(=O)O + [O]C(=O)C=Cc1ccc(F)cc1", "bond_dissociation_enthalpy_kj_per_mol": 347}